**Bond strengths, calculated (gas phase, 298.15 K, ±2 kJ/mol)**

O=C1OC(C2CC2)CC1C1CC1

bond,radicals formed,bond dissociation enthalpy (kJ/mol)
C-H,O=C1OC(C2CC2)C[C]1C1CC1 + hydrogen atom ([H]),368.3
C-C,O=C1[CH]CC(C2CC2)O1 + [CH]1CC1,391.3
C-H,O=C1O[C](C2CC2)CC1C1CC1 + hydrogen atom ([H]),395.9
C-C,O=C1O[CH]CC1C1CC1 + [CH]1CC1,412.9
C-H,O=C1OC(C2CC2)[CH]C1C1CC1 + hydrogen atom ([H]),417.8
C-H,O=C1OC(C2CC2)CC1[C]1CC1 + hydrogen atom ([H]),442.1
C-H,O=C1OC([C]2CC2)CC1C1CC1 + hydrogen atom ([H]),450.3
C-H,O=C1OC(C2CC2)CC1C1[CH]C1 + hydrogen atom ([H]),455.4
C-H,O=C1OC(C2[CH]C2)CC1C1CC1 + hydrogen atom ([H]),457.9

O=C1OC(C2CC2)CC1CO

bond,radicals formed,bond dissociation enthalpy (kJ/mol)
C-C,O=C1[CH]CC(C2CC2)O1 + [CH2]O,352.4
C-H,O=C1OC(C2CC2)C[C]1CO + hydrogen atom ([H]),392.1
C-H,O=C1OC(C2CC2)CC1[CH]O + hydrogen atom ([H]),395.0
C-H,O=C1O[C](C2CC2)CC1CO + hydrogen atom ([H]),398.1
C-O,[CH2]C1CC(C2CC2)OC1=O + hydroxyl radical ([OH]),405.4
C-C,O=C1O[CH]CC1CO + [CH]1CC1,415.7
C-H,O=C1OC(C2CC2)[CH]C1CO + hydrogen atom ([H]),417.4
O-H,[O]CC1CC(C2CC2)OC1=O + hydrogen atom ([H]),449.9
C-H,O=C1OC([C]2CC2)CC1CO + hydrogen atom ([H]),451.2
C-H,O=C1OC(C2[CH]C2)CC1CO + hydrogen atom ([H]),458.3

O=C1OC(C2CC2)CC1Cl

bond,radicals formed,bond dissociation enthalpy (kJ/mol)
C-Cl,O=C1[CH]CC(C2CC2)O1 + chlorine atom ([Cl]),319.1
C-H,O=C1OC(C2CC2)C[C]1Cl + hydrogen atom ([H]),380.8
C-H,O=C1O[C](C2CC2)CC1Cl + hydrogen atom ([H]),400.9
C-H,O=C1OC(C2CC2)[CH]C1Cl + hydrogen atom ([H]),414.9
C-C,O=C1O[CH]CC1Cl + [CH]1CC1,419.2
C-H,O=C1OC([C]2CC2)CC1Cl + hydrogen atom ([H]),451.7
C-H,O=C1OC(C2[CH]C2)CC1Cl + hydrogen atom ([H]),458.5